Tautomers (calculated, isolated molecules, 298.15 K, ±1.7 kJ/mol):

tautomer A	tautomer B	ΔH (A to B) (kJ/mol)	ΔG (A to B) (kJ/mol)
CC(=O)NCC=NCF	CC(O)=NCC=NCF	57.9	63.0
CC(=O)NCC=NCF	C=C(O)NCC=NCF	112.0	118.5